# Acidities of CC(=O)C(O)P(C)C (computed, gas phase, 298.15 K, ±0.5 kcal/mol)

ion formed	atom	deprotonation enthalpy (kcal/mol)
CC(=O)[C-](O)P(C)C	C	351.7
[CH2-]C(=O)C(O)P(C)C	C	354.5
CC(=O)C([O-])P(C)C	O	358.3